Conformers, computed (gas phase, atoms numbered as in the SMILES, hydrogens last, ±0.4 kJ/mol)

**C[C@H]1CC[C@H](OC(=O)C2CCCCC2)C[C@@H]1Sc1cnccc1O**

conformer,shape,energy above the lowest (kJ/mol)
1,C4-C5-O6-C7 79°; C5-O6-C7-O8 3°; O6-C7-C9-C10 69°; C15-C16-S17-C18 159°; C16-S17-C18-C19 99°; C1 on C2 axial; O6 on C5 axial; S17 on C16 axial; C7 on C9 equatorial,0.0
2,C4-C5-O6-C7 159°; C5-O6-C7-O8 -2°; O6-C7-C9-C10 -64°; C15-C16-S17-C18 151°; C16-S17-C18-C19 -64°; C1 on C2 equatorial; O6 on C5 equatorial; S17 on C16 equatorial; C7 on C9 equatorial,2.6
3,C4-C5-O6-C7 -64°; C5-O6-C7-O8 2°; O6-C7-C9-C10 -55°; C15-C16-S17-C18 -62°; C16-S17-C18-C19 -87°; C1 on C2 equatorial; O6 on C5 equatorial; S17 on C16 equatorial; C7 on C9 equatorial,6.5
4,C4-C5-O6-C7 -64°; C5-O6-C7-O8 -2°; O6-C7-C9-C10 -53°; C15-C16-S17-C18 152°; C16-S17-C18-C19 -65°; C1 on C2 equatorial; O6 on C5 equatorial; S17 on C16 equatorial; C7 on C9 axial,13.8
5,C4-C5-O6-C7 84°; C5-O6-C7-O8 1°; O6-C7-C9-C10 176°; C15-C16-S17-C18 54°; C16-S17-C18-C19 -121°; C1 on C2 equatorial; O6 on C5 equatorial; S17 on C16 equatorial; C7 on C9 axial,15.6

**C[C@H]1CC[C@@H](OC(=O)C2CCCCC2)C[C@@H]1Sc1cnccc1O**

conformer,shape,energy above the lowest (kJ/mol)
1,C4-C5-O6-C7 -154°; C5-O6-C7-O8 0°; O6-C7-C9-C10 -5°; C15-C16-S17-C18 87°; C16-S17-C18-C19 87°; C1 on C2 axial; O6 on C5 equatorial; S17 on C16 axial; C7 on C9 equatorial; hydrogen bond O24-H···O8 2.20 Å,0.0
2,C4-C5-O6-C7 -160°; C5-O6-C7-O8 -3°; O6-C7-C9-C10 -77°; C15-C16-S17-C18 47°; C16-S17-C18-C19 66°; C1 on C2 axial; O6 on C5 equatorial; S17 on C16 axial; C7 on C9 equatorial,2.4
3,C4-C5-O6-C7 -74°; C5-O6-C7-O8 0°; O6-C7-C9-C10 -5°; C15-C16-S17-C18 74°; C16-S17-C18-C19 -98°,13.9
4,C4-C5-O6-C7 -160°; C5-O6-C7-O8 2°; O6-C7-C9-C10 -164°; C15-C16-S17-C18 173°; C16-S17-C18-C19 116°; C1 on C2 axial; O6 on C5 equatorial; S17 on C16 axial; C7 on C9 equatorial,20.1
5,C4-C5-O6-C7 -81°; C5-O6-C7-O8 -2°; O6-C7-C9-C10 153°; C15-C16-S17-C18 63°; C16-S17-C18-C19 -96°,21.1

**C[C@H]1CC[C@](OC(F)(F)F)(C(F)(F)F)N1**

conformer,shape,energy above the lowest (kJ/mol)
1,C4-C5-O6-C7 82°; C5-O6-C7-F8 -46°; C4-C5-C11-F12 -58°,0.0
2,C4-C5-O6-C7 52°; C5-O6-C7-F8 55°; C4-C5-C11-F12 61°,9.9
3,C4-C5-O6-C7 175°; C5-O6-C7-F8 -31°; C4-C5-C11-F12 -57°,10.5
4,C4-C5-O6-C7 -71°; C5-O6-C7-F8 41°; C4-C5-C11-F12 -58°,13.7
5,C4-C5-O6-C7 35°; C5-O6-C7-F8 -76°; C4-C5-C11-F12 -54°,15.3

**C[C@H]1CC[C@@](OC(F)(F)F)(C(F)(F)F)N1**

conformer,shape,energy above the lowest (kJ/mol)
1,C4-C5-O6-C7 -82°; C5-O6-C7-F8 -69°; C4-C5-C11-F12 173°,0.0
2,C4-C5-O6-C7 -94°; C5-O6-C7-F8 48°; C4-C5-C11-F12 53°,3.6
3,C4-C5-O6-C7 -174°; C5-O6-C7-F8 159°; C4-C5-C11-F12 172°,6.2
4,C4-C5-O6-C7 67°; C5-O6-C7-F8 -155°; C4-C5-C11-F12 -63°,9.9
5,C4-C5-O6-C7 -177°; C5-O6-C7-F8 157°; C4-C5-C11-F12 169°,14.2

**C[C@H]1CC[C@@H](OC(F)(F)F)OC1**

conformer,shape,energy above the lowest (kJ/mol)
1,C4-C5-O6-C7 -145°; C5-O6-C7-F8 66°; C1 on C2 axial; O6 on C5 equatorial,0.0
2,C4-C5-O6-C7 -160°; C5-O6-C7-F8 -67°; C1 on C2 axial; O6 on C5 equatorial,0.7
3,C4-C5-O6-C7 -167°; C5-O6-C7-F8 -73°,4.5
4,C4-C5-O6-C7 43°; C5-O6-C7-F8 -77°; C1 on C2 axial; O6 on C5 equatorial,10.1

**C[C@H]1CC[C@H](OCO[C@](c2cnsc2)([N+](=O)[O-])P(C)C)NC1**

conformer,shape,energy above the lowest (kJ/mol)
1,C4-C5-O6-C7 -174°; C5-O6-C7-O8 88°; O6-C7-O8-C9 70°; C7-O8-C9-C10 61°; O8-C9-C10-C11 24°; C1 on C2 equatorial; O6 on C5 equatorial; hydrogen bond N21-H···O17 2.27 Å,0.0
2,C4-C5-O6-C7 177°; C5-O6-C7-O8 -67°; O6-C7-O8-C9 -80°; C7-O8-C9-C10 51°; O8-C9-C10-C11 -94°,5.3
3,C4-C5-O6-C7 179°; C5-O6-C7-O8 167°; O6-C7-O8-C9 -55°; C7-O8-C9-C10 -171°; O8-C9-C10-C11 -153°; C1 on C2 equatorial; O6 on C5 equatorial,7.1
4,C4-C5-O6-C7 -55°; C5-O6-C7-O8 88°; O6-C7-O8-C9 138°; C7-O8-C9-C10 51°; O8-C9-C10-C11 34°; C1 on C2 equatorial; O6 on C5 equatorial,9.1
5,C4-C5-O6-C7 62°; C5-O6-C7-O8 -91°; O6-C7-O8-C9 -93°; C7-O8-C9-C10 47°; O8-C9-C10-C11 -98°; C1 on C2 axial; O6 on C5 axial,11.8